Computed electron affinities of radicals (isolated molecules, 298.15 K, machine-learned potential, ±2 kJ/mol):

| radical | anion | electron affinity (kJ/mol) |
| --- | --- | --- |
| [CH2]S(=O)(=O)C=CC[SiH3] | [CH2-]S(=O)(=O)C=CC[SiH3] | 222.2 |
| CCN1CCC(C[O])CC1 | CCN1CCC(C[O-])CC1 | 184.6 |
| [O]c1ccc2cccc(O)c2c1 | [O-]c1ccc2cccc(O)c2c1 | 241.6 |
| [O]c1cccc2ccc(O)cc12 | [O-]c1cccc2ccc(O)cc12 | 218.1 |
| [O]Cc1cccc(Cc2ccccc2)c1 | [O-]Cc1cccc(Cc2ccccc2)c1 | 214.8 |
| CC(C)c1cnc(C[O])nc1 | CC(C)c1cnc(C[O-])nc1 | 192.6 |
| [C]#Cc1cccc(S(=O)(=O)NCC(F)(F)F)c1 | [C-]#Cc1cccc(S(=O)(=O)NCC(F)(F)F)c1 | 362.8 |
| C#Cc1cccc(S(=O)(=O)[N]CC(F)(F)F)c1 | C#Cc1cccc(S(=O)(=O)[N-]CC(F)(F)F)c1 | 357.1 |